# Electron affinities of radicals (computed, gas phase, 298.15 K, ±2 kJ/mol)

radical: anion, electron affinity (kJ/mol)
[CH2]S(=O)(=O)C(=O)C(=O)c1cccs1: [CH2-]S(=O)(=O)C(=O)C(=O)c1cccs1, 291
[CH2]S(=O)(=O)C(=O)C(=O)c1ccc(F)cc1: [CH2-]S(=O)(=O)C(=O)C(=O)c1ccc(F)cc1, 300
[CH2]S(=O)(=O)C(=O)C(=O)c1ccncc1: [CH2-]S(=O)(=O)C(=O)C(=O)c1ccncc1, 311